**Computed geometry and vibrations (gas phase, Å, at the energy minimum)**

**C=C/C=C(/COC)C(=O)CCl, C8H11ClO2**

Vibrational wavenumbers, cm⁻¹: 34, 64, 78, 85, 121, 143, 164, 182, 221, 246, 314, 363, 404, 411, 472, 507, 615, 678, 690, 749, 816, 919, 942, 948, 951, 966, 1027, 1046, 1112, 1136, 1151, 1188, 1213, 1222, 1261, 1284, 1309, 1322, 1378, 1392, 1462, 1475, 1482, 1499, 1504, 1518, 1635, 1682, 1743, 3003, 3012, 3067, 3098, 3104, 3128, 3146, 3147, 3184, 3214, 3246
Zero-point energy: 110.8 kcal/mol
Entropy at 298.15 K (vibrations below 60 cm^-1 counted as 60): 468.3 J/(mol K)
Rotational constants (GHz): 0.947, 0.732, 0.518

22
C=C/C=C(/COC)C(=O)CCl C8H11ClO2
H 1.460 0.212 1.877
O 0.357 2.072 -0.857
Cl 0.533 -0.501 -3.375
H -1.698 -0.857 0.922
H -1.916 1.942 -0.401
H 0.135 -2.114 0.631
H -3.741 0.272 1.421
C -3.422 1.104 0.807
C 0.530 0.887 -1.054
H 3.018 -0.622 2.074
H 1.840 1.333 -2.675
H 1.500 -1.476 2.436
C -2.230 1.099 0.197
H 2.259 -0.175 -1.802
C -1.324 -0.028 0.328
O 1.984 -1.202 0.441
C 0.677 -1.449 -0.048
C 1.454 0.451 -2.177
H 0.810 -1.965 -0.998
H -4.100 1.939 0.708
C 1.980 -0.744 1.779
C -0.108 -0.179 -0.233

**C=C/C=C(\COC)C(=O)CCl, C8H11ClO2**

Vibrational wavenumbers, cm⁻¹: 32, 40, 67, 81, 125, 144, 157, 200, 224, 251, 315, 376, 403, 411, 452, 543, 593, 670, 700, 790, 839, 925, 936, 944, 948, 954, 1013, 1020, 1082, 1140, 1153, 1185, 1216, 1228, 1280, 1303, 1327, 1328, 1374, 1415, 1460, 1479, 1484, 1500, 1510, 1518, 1632, 1679, 1716, 3005, 3051, 3066, 3101, 3110, 3144, 3149, 3166, 3179, 3198, 3248
Zero-point energy: 110.9 kcal/mol
Entropy at 298.15 K (vibrations below 60 cm^-1 counted as 60): 468.9 J/(mol K)
Rotational constants (GHz): 0.977, 0.732, 0.536

22
C=C/C=C(\COC)C(=O)CCl C8H11ClO2
H -2.017 1.012 0.172
H -0.535 -2.241 -0.602
H 1.803 0.717 -0.133
C 1.968 0.266 -2.713
C 0.205 -0.108 1.842
H -1.433 -1.831 0.868
C 1.056 -0.271 -1.890
C 0.154 -0.482 0.412
H -3.150 -0.249 0.703
H 1.159 0.962 3.407
Cl 0.768 2.554 1.722
C 1.206 0.932 2.325
O -1.900 -0.792 -0.858
H 0.288 -0.924 -2.283
H 2.218 0.721 1.993
C -0.949 -1.420 -0.020
C -2.649 0.186 -0.165
H 2.725 0.942 -2.340
O -0.538 -0.614 2.661
H 1.970 0.048 -3.770
H -3.391 0.569 -0.859
C 1.043 0.023 -0.472

**CC(C)(CNO)c1cnc(NN)c(C(=O)O)n1, C9H15N5O3**

Vibrational wavenumbers, cm⁻¹: 23, 43, 50, 67, 90, 114, 139, 162, 180, 192, 209, 234, 260, 262, 290, 320, 325, 331, 379, 398, 402, 449, 458, 468, 519, 548, 593, 642, 651, 680, 707, 746, 768, 810, 833, 852, 868, 911, 953, 956, 960, 995, 1000, 1043, 1065, 1093, 1117, 1161, 1184, 1211, 1229, 1243, 1285, 1302, 1344, 1351, 1359, 1366, 1383, 1396, 1400, 1425, 1442, 1465, 1469, 1495, 1496, 1498, 1510, 1527, 1553, 1584, 1638, 1706, 1805, 3015, 3035, 3038, 3072, 3107, 3112, 3129, 3130, 3201, 3469, 3501, 3540, 3600, 3610, 3825
Zero-point energy: 163.5 kcal/mol
Entropy at 298.15 K (vibrations below 60 cm^-1 counted as 60): 556.8 J/(mol K)
Rotational constants (GHz): 0.695, 0.331, 0.284

32
CC(C)(CNO)c1cnc(NN)c(C(=O)O)n1 C9H15N5O3
H -0.138 -1.957 -1.829
H 1.013 4.134 2.179
C -1.155 2.517 -1.746
C -1.990 -2.041 0.096
H 1.022 -0.253 2.107
H -1.824 0.861 -2.224
N 0.595 3.687 0.310
H 2.522 -0.502 -0.772
O -1.895 1.771 -2.564
H -2.563 -1.638 0.931
C -0.495 -1.791 0.302
C 0.320 2.368 0.333
N 0.857 1.623 1.307
C -0.042 -2.491 1.580
N -0.768 0.457 -0.610
C -0.515 1.755 -0.638
O -1.024 3.709 -1.900
C -0.232 -0.299 0.355
H -2.184 -3.112 0.035
N 1.699 -2.214 -0.823
C 0.253 -2.387 -0.902
H -0.528 -2.060 2.456
H 0.066 -3.464 -0.916
H -2.347 -1.572 -0.819
H -0.318 -3.544 1.529
H 2.310 3.851 1.258
N 1.407 4.311 1.262
H 0.187 4.257 -0.414
O 2.031 -0.964 -1.455
H 2.126 -2.897 -1.439
C 0.574 0.320 1.307
H 1.037 -2.436 1.706

**C#C[C@@H](C=C)O/C=C/OC, C8H10O2**

Vibrational wavenumbers, cm⁻¹: 44, 54, 71, 114, 150, 204, 215, 267, 310, 326, 371, 390, 466, 563, 604, 626, 648, 677, 710, 808, 915, 934, 959, 978, 986, 1012, 1030, 1130, 1153, 1185, 1215, 1257, 1316, 1330, 1337, 1342, 1373, 1449, 1478, 1502, 1517, 1694, 1720, 2172, 3015, 3067, 3080, 3153, 3159, 3174, 3195, 3219, 3248, 3461
Zero-point energy: 100.6 kcal/mol
Entropy at 298.15 K (vibrations below 60 cm^-1 counted as 60): 437.7 J/(mol K)
Rotational constants (GHz): 1.999, 0.738, 0.695

20
C#C[C@@H](C=C)O/C=C/OC C8H10O2
H 2.893 0.163 -1.459
C 0.206 -0.186 -1.062
H -1.868 1.690 2.447
H 2.312 1.398 -0.316
O 1.494 1.488 -2.215
C 0.032 -2.526 1.821
H 3.389 1.861 -1.657
H -0.435 1.037 -2.648
O -0.989 -0.877 -1.041
C 2.580 1.204 -1.357
C -1.544 -1.026 0.268
H 0.959 -0.508 -0.357
H 0.655 -3.136 2.427
C -0.682 -1.847 1.127
C -1.882 0.314 0.862
H -2.469 -1.576 0.090
H -2.435 0.961 0.191
C 0.368 0.773 -1.976
H -1.014 0.078 2.765
C -1.569 0.715 2.091

**COC(C#N)(Cc1ccc(N)cc1)OC, C11H14N2O2**

Vibrational wavenumbers, cm⁻¹: 26, 52, 64, 90, 106, 132, 145, 164, 186, 211, 247, 273, 278, 321, 351, 374, 400, 416, 447, 503, 511, 536, 584, 639, 651, 666, 714, 749, 798, 828, 846, 862, 883, 951, 971, 1023, 1035, 1043, 1092, 1102, 1144, 1148, 1183, 1186, 1189, 1202, 1224, 1227, 1244, 1286, 1306, 1348, 1353, 1361, 1470, 1474, 1478, 1480, 1502, 1508, 1518, 1525, 1561, 1635, 1658, 1676, 2294, 3036, 3038, 3060, 3109, 3114, 3118, 3155, 3162, 3170, 3171, 3186, 3194, 3566, 3668
Zero-point energy: 149.0 kcal/mol
Entropy at 298.15 K (vibrations below 60 cm^-1 counted as 60): 518.4 J/(mol K)
Rotational constants (GHz): 1.252, 0.335, 0.329

29
COC(C#N)(Cc1ccc(N)cc1)OC C11H14N2O2
H -1.165 -3.341 -3.782
N -1.776 -2.550 -3.671
H 0.970 1.819 -0.258
C 1.554 2.694 2.191
H 1.963 -0.071 3.366
H 1.528 -0.425 -1.351
H -0.705 2.142 0.205
H 2.467 2.173 1.904
O 0.500 1.776 2.456
C 1.797 -0.751 2.532
C -1.785 0.189 -1.191
C -0.848 0.008 1.961
H 2.713 -1.282 2.298
H -2.504 0.829 -0.697
H 0.742 -2.119 -2.952
H -2.728 -2.846 -3.537
H 1.718 3.232 3.119
C -0.428 0.334 -0.910
C 0.043 1.359 0.083
N -1.754 -0.615 2.317
C -1.334 -1.619 -2.727
C 0.028 -1.475 -2.455
H 1.276 3.403 1.411
C 0.470 -0.513 -1.559
O 1.447 -0.036 1.351
C -2.237 -0.771 -2.086
H -3.296 -0.863 -2.290
C 0.328 0.785 1.475
H 1.016 -1.465 2.796